Tautomeric equilibria (calculated, gas phase, 298.15 K, from a machine-learned potential, ±0.04 eV):

tautomer A: tautomer B | ΔH (A to B) (eV) | ΔG (A to B) (eV) | B at equilibrium (%)
- C=Cn1nnc(N(CC(O)C(=C)O)C(=O)c2ncsn2)n1: C=Cn1nnc(N(CC(O)C(C)=O)C(=O)c2ncsn2)n1 | -0.510 | -0.548 | >99
- C=Cn1nnc(N(CC(O)=C(C)O)C(=O)c2ncsn2)n1: C=Cn1nnc(N(CC(O)C(C)=O)C(=O)c2ncsn2)n1 | -0.325 | -0.339 | >99
- C=Cn1nnc(N(CC(=O)C(C)O)C(=O)c2ncsn2)n1: C=Cn1nnc(N(CC(O)C(C)=O)C(=O)c2ncsn2)n1 | -0.123 | -0.115 | 99
- C=Cn1nnc(N(C=C(O)C(C)O)C(=O)c2ncsn2)n1: C=Cn1nnc(N(CC(O)C(C)=O)C(=O)c2ncsn2)n1 | -0.582 | -0.595 | >99